Conformers (computed, gas phase, atoms numbered as in the SMILES, hydrogens last, ±0.4 kJ/mol)

**CS(=O)(=O)[C@@H]1OC[C@H](CO)N1C#N**

| conformer | shape | ΔE (kJ/mol) |
| --- | --- | --- |
| 1 | C1-S2-C5-O6 -53°; C7-C8-C9-O10 -43°; C8-C9-O10-H23 -48°; hydrogen bond O10-H···O4 2.09 Å | 0.0 |
| 2 | C1-S2-C5-O6 -179°; C7-C8-C9-O10 -43°; C8-C9-O10-H23 -42°; hydrogen bond O10-H···O4 2.03 Å | 3.9 |
| 3 | C1-S2-C5-O6 162°; C7-C8-C9-O10 -72°; C8-C9-O10-H23 45°; hydrogen bond O10-H···O3 1.99 Å | 6.2 |
| 4 | C1-S2-C5-O6 -58°; C7-C8-C9-O10 64°; C8-C9-O10-H23 -176° | 6.9 |
| 5 | C1-S2-C5-O6 174°; C7-C8-C9-O10 65°; C8-C9-O10-H23 -176° | 10.4 |

**CCNC(=O)c1cccc(OC)c1**

| conformer | shape | ΔE (kJ/mol) |
| --- | --- | --- |
| 1 | C1-C2-N3-C4 -77°; C2-N3-C4-O5 -5°; N3-C4-C6-C7 23°; C9-C10-O11-C12 180° | 0.0 |
| 2 | C1-C2-N3-C4 83°; C2-N3-C4-O5 1°; N3-C4-C6-C7 25°; C9-C10-O11-C12 180° | 0.7 |
| 3 | C1-C2-N3-C4 -170°; C2-N3-C4-O5 4°; N3-C4-C6-C7 -20°; C9-C10-O11-C12 -179° | 1.9 |
| 4 | C1-C2-N3-C4 79°; C2-N3-C4-O5 5°; N3-C4-C6-C7 157°; C9-C10-O11-C12 0° | 3.2 |
| 5 | C1-C2-N3-C4 77°; C2-N3-C4-O5 6°; N3-C4-C6-C7 153°; C9-C10-O11-C12 179° | 4.4 |

**O=C(O)[C@@H](Cc1ccc(F)cc1)C1CC1**

| conformer | shape | ΔE (kJ/mol) |
| --- | --- | --- |
| 1 | O1-C2-O3-H16 0°; O1-C2-C4-C5 130°; C2-C4-C5-C6 -59°; C4-C5-C6-C7 101°; C2-C4-C13-C14 78° | 0.0 |
| 2 | O1-C2-O3-H16 0°; O1-C2-C4-C5 -43°; C2-C4-C5-C6 -64°; C4-C5-C6-C7 -82°; C2-C4-C13-C14 27° | 0.3 |
| 3 | O1-C2-O3-H16 1°; O1-C2-C4-C5 -86°; C2-C4-C5-C6 -174°; C4-C5-C6-C7 -101°; C2-C4-C13-C14 83° | 0.3 |
| 4 | O1-C2-O3-H16 1°; O1-C2-C4-C5 118°; C2-C4-C5-C6 -173°; C4-C5-C6-C7 76°; C2-C4-C13-C14 76° | 0.6 |
| 5 | O1-C2-O3-H16 0°; O1-C2-C4-C5 -117°; C2-C4-C5-C6 63°; C4-C5-C6-C7 89°; C2-C4-C13-C14 88° | 0.9 |

**NC(=O)/C(=N\CNc1nnsn1)c1ccc2ncccc2c1**

| conformer | shape | ΔE (kJ/mol) |
| --- | --- | --- |
| 1 | H23-N1-C2-O3 165°; N1-C2-C4-N5 78°; C4-N5-C6-N7 -135°; N5-C6-N7-C8 62°; C6-N7-C8-N9 22°; hydrogen bond N1-H···N9 2.09 Å | 0.0 |
| 2 | H23-N1-C2-O3 165°; N1-C2-C4-N5 79°; C4-N5-C6-N7 -134°; N5-C6-N7-C8 63°; C6-N7-C8-N9 21°; hydrogen bond N1-H···N9 2.10 Å | 4.8 |
| 3 | H23-N1-C2-O3 -164°; N1-C2-C4-N5 -79°; C4-N5-C6-N7 133°; N5-C6-N7-C8 -64°; C6-N7-C8-N9 163°; hydrogen bond N1-H···N12 2.12 Å | 5.7 |
| 4 | H23-N1-C2-O3 164°; N1-C2-C4-N5 79°; C4-N5-C6-N7 -133°; N5-C6-N7-C8 65°; C6-N7-C8-N9 -164°; hydrogen bond N1-H···N12 2.12 Å | 5.8 |